Geometry, calculated (isolated molecules, Å, at the energy minimum):

12
C5H4Cl2S
Cl 1.0894 2.7576 0.9794
H 1.1285 -1.3704 0.8273
C -1.9179 -0.7020 -0.3520
S -1.2707 0.8455 -0.6873
C 1.4172 1.3176 -0.0170
H 2.2742 0.8234 0.4255
Cl 1.9136 1.8320 -1.6490
C 0.2602 0.3938 -0.0549
H -1.2110 -2.5502 0.5098
H -2.9442 -0.9160 -0.5970
C -0.9991 -1.5329 0.2220
C 0.2599 -0.8984 0.3933
SMILES: ClC(Cl)c1cccs1